Computed geometry and vibrations (isolated molecules, Å, at the energy minimum)

**OB(O)[C@H]1O[C@@H]1Oc1ccccc1, C8H9BO4**

Harmonic vibrations (cm^-1): 40, 50, 66, 110, 136, 201, 236, 308, 354, 399, 419, 510, 516, 550, 580, 606, 626, 675, 698, 705, 767, 778, 823, 838, 876, 909, 932, 980, 1000, 1017, 1026, 1045, 1060, 1071, 1102, 1159, 1163, 1173, 1194, 1243, 1262, 1323, 1329, 1360, 1406, 1454, 1488, 1493, 1535, 1641, 1653, 3126, 3162, 3186, 3194, 3206, 3211, 3216, 3801, 3858
Zero-point energy: 442 kJ/mol
Entropy at 298.15 K (vibrations below 60 cm^-1 counted as 60): 447.4 J/(mol K)
Rotational constants (GHz): 2.638, 0.338, 0.311

22
OB(O)[C@H]1O[C@@H]1Oc1ccccc1
C 1.244 0.328 -0.026
H 3.055 -0.723 -0.439
H -0.420 1.605 0.455
H -0.995 -0.729 0.792
O -3.954 -1.320 -0.075
C 3.419 1.166 0.542
O 0.526 -0.692 -0.607
C 2.626 0.173 -0.014
H -4.057 -3.715 -0.506
H 3.460 3.078 1.524
C -0.808 -0.745 -0.278
C -1.701 -1.425 -1.212
O -1.687 0.040 -1.045
O -3.220 -3.420 -0.871
C 0.650 1.468 0.502
B -3.027 -2.090 -0.700
C 2.840 2.308 1.089
H -3.681 -0.397 -0.096
H -1.222 -1.744 -2.130
C 1.460 2.452 1.066
H 1.000 3.339 1.478
H 4.493 1.045 0.551

**O[C@H]1O[C@@H]1C1CC1, C5H8O2**

Harmonic vibrations (cm^-1): 89, 162, 200, 270, 353, 412, 546, 602, 781, 790, 828, 847, 912, 956, 1029, 1058, 1079, 1088, 1108, 1131, 1146, 1172, 1208, 1226, 1289, 1303, 1394, 1422, 1465, 1515, 1520, 3109, 3151, 3155, 3170, 3181, 3241, 3253, 3827
Zero-point energy: 329 kJ/mol
Entropy at 298.15 K (vibrations below 60 cm^-1 counted as 60): 341.9 J/(mol K)
Rotational constants (GHz): 7.945, 1.575, 1.562

15
O[C@H]1O[C@@H]1C1CC1
C -0.248 0.206 -0.845
H -1.639 -1.727 1.668
H -0.170 -1.899 -0.342
C 0.357 -0.754 1.477
H -1.685 0.088 1.469
C -1.137 -0.832 1.336
H 0.315 1.943 -2.655
O 1.161 1.707 -2.265
H 1.853 0.841 -0.578
H 0.876 -1.599 1.901
C -0.259 -0.925 0.120
O -0.125 1.533 -0.270
H -0.988 0.158 -1.639
H 0.769 0.216 1.709
C 0.920 1.045 -1.087

**O[C@H]1O[C@H]1CCl, C3H5ClO2**

Harmonic vibrations (cm^-1): 65, 200, 264, 270, 372, 511, 599, 778, 815, 841, 949, 1058, 1082, 1120, 1198, 1217, 1262, 1291, 1321, 1409, 1493, 1536, 3108, 3146, 3156, 3186, 3841
Zero-point energy: 216 kJ/mol
Entropy at 298.15 K (vibrations below 60 cm^-1 counted as 60): 336.3 J/(mol K)
Rotational constants (GHz): 6.183, 1.654, 1.449

11
O[C@H]1O[C@H]1CCl
H 0.285 -1.563 0.833
O -0.977 -0.883 -0.748
C 1.329 -0.063 -0.382
H -1.997 1.634 -0.269
C 0.106 -0.712 0.187
H 1.081 0.864 -0.885
H 1.841 -0.737 -1.063
C -1.133 0.036 0.323
H -1.880 -0.259 1.050
Cl 2.461 0.311 0.945
O -1.117 1.373 0.009

**O[C@H]1O[C@@H]1F, C2H3FO2**

Harmonic vibrations (cm^-1): 272, 315, 350, 527, 583, 807, 973, 1052, 1144, 1154, 1194, 1269, 1314, 1370, 1553, 3166, 3192, 3840
Zero-point energy: 144 kJ/mol
Entropy at 298.15 K (vibrations below 60 cm^-1 counted as 60): 292.1 J/(mol K)
Rotational constants (GHz): 14.251, 3.697, 3.295

8
O[C@H]1O[C@@H]1F
H 1.320 0.454 -1.075
C -0.363 -0.228 0.214
O 0.441 0.807 0.816
C 0.399 0.715 -0.571
H -0.228 -1.892 1.140
F -0.238 1.730 -1.194
H -1.426 -0.076 0.349
O 0.095 -1.511 0.320

**O[C@H]1O[C@@H]1Oc1ccccc1, C8H8O3**

Harmonic vibrations (cm^-1): 48, 82, 104, 222, 248, 298, 330, 385, 419, 512, 542, 583, 617, 648, 703, 768, 789, 827, 840, 911, 962, 981, 1000, 1018, 1046, 1088, 1102, 1123, 1146, 1171, 1178, 1195, 1258, 1297, 1318, 1326, 1360, 1400, 1493, 1529, 1539, 1642, 1653, 3125, 3187, 3195, 3196, 3207, 3213, 3216, 3828
Zero-point energy: 388 kJ/mol
Entropy at 298.15 K (vibrations below 60 cm^-1 counted as 60): 400.9 J/(mol K)
Rotational constants (GHz): 3.870, 0.551, 0.497

19
O[C@H]1O[C@@H]1Oc1ccccc1
C 1.439 1.292 -0.608
O 0.827 -0.415 0.884
H -0.218 2.599 -3.262
C 0.040 -2.267 2.245
O -0.640 -2.303 0.996
C 1.180 2.095 -1.708
H -1.032 -0.375 1.798
C -0.217 -1.037 1.520
H -1.560 -2.354 3.278
C -0.018 1.970 -2.407
C -0.702 0.205 -0.902
H -1.879 0.912 -2.542
C 0.493 0.354 -0.210
H 2.359 1.378 -0.048
C -0.951 1.026 -2.000
H -1.416 -0.553 -0.615
O -0.655 -2.665 3.355
H 1.036 -2.689 2.244
H 1.914 2.826 -2.018